Bond lengths and angles, calculated (isolated molecules, atoms numbered as in the SMILES, hydrogens last)

C1CC[C@@H]2[C@@H](C1)CN[C@@H]1CCNCC[C@@H]21:

bond     length (Å)
C1-C2    1.524
C2-C3    1.526
C3-C4    1.529
C4-C5    1.531
C5-C6    1.524
C5-C7    1.515
C7-N8    1.452
N8-C9    1.459
C9-C10   1.526
C10-C11  1.527
C11-N12  1.456
N12-C13  1.458
C13-C14  1.529
C14-C15  1.533
C6-C1    1.524
C15-C9   1.537
C15-C4   1.539
C1-H16   1.091
C1-H17   1.094
C2-H18   1.094
C2-H19   1.091
C3-H20   1.096
C3-H21   1.090
C4-H22   1.101
C5-H23   1.097
C6-H24   1.095
C6-H25   1.093
C7-H26   1.103
C7-H27   1.091
N8-H28   1.012
C9-H29   1.106
C10-H30  1.095
C10-H31  1.096
C11-H32  1.092
C11-H33  1.092
N12-H34  1.010
C13-H35  1.093
C13-H36  1.091
C14-H37  1.094
C14-H38  1.091
C15-H39  1.098

angle      value (degrees)
C2-C1-C6   110.7
C1-C2-C3   111.2
C2-C3-C4   111.5
C3-C4-C5   109.0
C3-C4-C15  112.6
C5-C4-C15  112.6
C4-C5-C6   110.9
C4-C5-C7   110.1
C6-C5-C7   112.1
C5-C6-C1   111.3
C5-C7-N8   108.6
C7-N8-C9   112.6
N8-C9-C10  106.5
N8-C9-C15  110.4

C1CC[C@@H]2[C@@H](C1)CN[C@H]1CCNCC[C@@H]21:

bond     length (Å)
C1-C2    1.524
C2-C3    1.524
C3-C4    1.529
C4-C5    1.527
C5-C6    1.526
C5-C7    1.537
C7-N8    1.461
N8-C9    1.462
C9-C10   1.524
C10-C11  1.522
C11-N12  1.457
N12-C13  1.457
C13-C14  1.547
C14-C15  1.527
C6-C1    1.523
C15-C9   1.557
C15-C4   1.540
C1-H16   1.094
C1-H17   1.091
C2-H18   1.094
C2-H19   1.091
C3-H20   1.092
C3-H21   1.095
C4-H22   1.100
C5-H23   1.098
C6-H24   1.093
C6-H25   1.096
C7-H26   1.092
C7-H27   1.093
N8-H28   1.013
C9-H29   1.094
C10-H30  1.093
C10-H31  1.090
C11-H32  1.100
C11-H33  1.091
N12-H34  1.010
C13-H35  1.089
C13-H36  1.100
C14-H37  1.091
C14-H38  1.093
C15-H39  1.091

angle      value (degrees)
C2-C1-C6   110.2
C1-C2-C3   110.6
C2-C3-C4   112.6
C3-C4-C5   110.5
C3-C4-C15  110.9
C5-C4-C15  110.8
C4-C5-C6   112.0
C4-C5-C7   110.2
C6-C5-C7   110.6
C5-C6-C1   112.3
C5-C7-N8   114.6
C7-N8-C9   112.1
N8-C9-C10  107.3
N8-C9-C15  112.2

C1CC[C@@H]2[C@H](C1)CN[C@@H]1CCNCC[C@@H]21:

bond     length (Å)
C1-C2    1.525
C2-C3    1.525
C3-C4    1.532
C4-C5    1.539
C5-C6    1.529
C5-C7    1.520
C7-N8    1.456
N8-C9    1.458
C9-C10   1.526
C10-C11  1.524
C11-N12  1.459
N12-C13  1.460
C13-C14  1.534
C14-C15  1.529
C6-C1    1.525
C15-C9   1.532
C15-C4   1.542
C1-H16   1.091
C1-H17   1.095
C2-H18   1.094
C2-H19   1.091
C3-H20   1.095
C3-H21   1.090
C4-H22   1.098
C5-H23   1.096
C6-H24   1.093
C6-H25   1.091
C7-H26   1.091
C7-H27   1.102
N8-H28   1.012
C9-H29   1.107
C10-H30  1.093
C10-H31  1.092
C11-H32  1.090
C11-H33  1.099
N12-H34  1.010
C13-H35  1.090
C13-H36  1.094
C14-H37  1.090
C14-H38  1.095
C15-H39  1.095

angle      value (degrees)
C2-C1-C6   111.2
C1-C2-C3   110.4
C2-C3-C4   112.4
C3-C4-C5   108.8
C3-C4-C15  114.9
C5-C4-C15  111.2
C4-C5-C6   112.0
C4-C5-C7   110.2
C6-C5-C7   111.7
C5-C6-C1   111.9
C5-C7-N8   109.7
C7-N8-C9   111.6
N8-C9-C10  108.8
N8-C9-C15  108.6

C1CC[C@@H]2[C@@H](C1)CN[C@@H]1CCOC[C@@H]21:

bond     length (Å)
C1-C2    1.525
C2-C3    1.525
C3-C4    1.527
C4-C5    1.530
C5-C6    1.524
C5-C7    1.519
C7-N8    1.457
N8-C9    1.457
C9-C10   1.529
C10-C11  1.529
C11-O12  1.416
O12-C13  1.420
C13-C14  1.536
C6-C1    1.525
C14-C9   1.524
C14-C4   1.527
C1-H15   1.094
C1-H16   1.091
C2-H17   1.094
C2-H18   1.091
C3-H19   1.092
C3-H20   1.096
C4-H21   1.100
C5-H22   1.097
C6-H23   1.095
C6-H24   1.093
C7-H25   1.091
C7-H26   1.103
N8-H27   1.012
C9-H28   1.102
C10-H29  1.091
C10-H30  1.092
C11-H31  1.087
C11-H32  1.096
C13-H33  1.096
C13-H34  1.091
C14-H35  1.096

angle      value (degrees)
C2-C1-C6   111.0
C1-C2-C3   111.3
C2-C3-C4   111.5
C3-C4-C5   110.7
C3-C4-C14  112.8
C5-C4-C14  110.7
C4-C5-C6   110.8
C4-C5-C7   109.8
C6-C5-C7   112.1
C5-C6-C1   111.3
C5-C7-N8   109.5
C7-N8-C9   112.1
N8-C9-C10  110.0
N8-C9-C14  109.5